## Calculated conformers (gas phase, atoms numbered as in the SMILES, hydrogens last, ±0.1 kcal/mol)

### OC/N=C/Oc1ccccc1

| conformer | shape | ΔE (kcal/mol) |
| --- | --- | --- |
| 1 | H12-O1-C2-N3 -47°; O1-C2-N3-C4 -118°; N3-C4-O5-C6 -1°; C4-O5-C6-C7 96° | 0.00 |
| 2 | H12-O1-C2-N3 -178°; O1-C2-N3-C4 0°; N3-C4-O5-C6 1°; C4-O5-C6-C7 87° | 0.69 |
| 3 | H12-O1-C2-N3 -179°; O1-C2-N3-C4 0°; N3-C4-O5-C6 -1°; C4-O5-C6-C7 105° | 0.70 |
| 4 | H12-O1-C2-N3 -3°; O1-C2-N3-C4 -180°; N3-C4-O5-C6 0°; C4-O5-C6-C7 -91° | 2.15 |
| 5 | H12-O1-C2-N3 -47°; O1-C2-N3-C4 -118°; N3-C4-O5-C6 -180°; C4-O5-C6-C7 -87° | 2.20 |

### OC/N=C\Oc1ccccc1

| conformer | shape | ΔE (kcal/mol) |
| --- | --- | --- |
| 1 | H12-O1-C2-N3 -39°; O1-C2-N3-C4 -165°; N3-C4-O5-C6 169°; C4-O5-C6-C7 -45° | 0.00 |
| 2 | H12-O1-C2-N3 -34°; O1-C2-N3-C4 -172°; N3-C4-O5-C6 -172°; C4-O5-C6-C7 -135° | 0.18 |
| 3 | H12-O1-C2-N3 65°; O1-C2-N3-C4 -56°; N3-C4-O5-C6 -176°; C4-O5-C6-C7 -94° | 1.57 |

### C=Cc1coc(O[C@H](C)Sc2nccc3cnccc23)c1

| conformer | shape | ΔE (kcal/mol) |
| --- | --- | --- |
| 1 | C1-C2-C3-C4 176°; O5-C6-O7-C8 -118°; C6-O7-C8-C9 -177°; O7-C8-S10-C11 -85°; C8-S10-C11-N12 -54° | 0.00 |
| 2 | C1-C2-C3-C4 178°; O5-C6-O7-C8 -170°; C6-O7-C8-C9 -166°; O7-C8-S10-C11 -119°; C8-S10-C11-N12 -12° | 0.19 |
| 3 | C1-C2-C3-C4 176°; O5-C6-O7-C8 -168°; C6-O7-C8-C9 -167°; O7-C8-S10-C11 -112°; C8-S10-C11-N12 -24° | 0.30 |
| 4 | C1-C2-C3-C4 -180°; O5-C6-O7-C8 152°; C6-O7-C8-C9 -92°; O7-C8-S10-C11 -75°; C8-S10-C11-N12 -8° | 2.30 |
| 5 | C1-C2-C3-C4 -25°; O5-C6-O7-C8 -177°; C6-O7-C8-C9 -161°; O7-C8-S10-C11 -150°; C8-S10-C11-N12 -5° | 2.94 |